# Electron affinities of radicals (calculated, isolated molecules, 298.15 K, ±3 kJ/mol)

radical: anion, electron affinity (kJ/mol)
- C#C[CH]C(=O)Nc1cccc(C(C)(C)C)c1: C#C[CH-]C(=O)Nc1cccc(C(C)(C)C)c1, 218.4
- C#CCC(=O)[N]c1cccc(C(C)(C)C)c1: C#CCC(=O)[N-]c1cccc(C(C)(C)C)c1, 273.0
- [C]#CCC(=O)Nc1cccc(C(C)(C)C)c1: [C-]#CCC(=O)Nc1cccc(C(C)(C)C)c1, 355.3